# Bonds broken and formed (computed, isolated molecules, 298.15 K, bond dissociation enthalpies in kJ/mol, ±2 kJ/mol)

O=C(O)C1CC(=O)N(C2CC2)C1 + CCl (chloromethane) → C (methane) + O=C(O)C1CC(=O)N(C2CC2Cl)C1
Broken: H-C in O=C(O)C1CC(=O)N(C2CC2)C1 459, C-Cl in CCl (chloromethane) 350
Formed: H-C in C (methane) 438, C-Cl in O=C(O)C1CC(=O)N(C2CC2Cl)C1 384
ΔH = 809 - 822 = -13 kJ/mol